Calculated conformers (gas phase, atoms numbered as in the SMILES, hydrogens last, machine-learned potential, ±0.004 eV)

**CS(=O)(=O)c1nsc(/N=C(\CC(N)=O)c2ccccc2CN)n1**

conformer,shape,relative energy (eV)
1,C1-S2-C5-N6 18°; S7-C8-N9-C10 147°; N9-C10-C11-C12 100°; C10-C11-C12-N13 -75°; C11-C12-N13-H29 -8°; hydrogen bond N13-H···N23 1.98 Å; hydrogen bond N22-H···N9 2.29 Å,0.000
2,C1-S2-C5-N6 2°; S7-C8-N9-C10 -137°; N9-C10-C11-C12 53°; C10-C11-C12-N13 -143°; C11-C12-N13-H29 28°,0.008
3,C1-S2-C5-N6 -22°; S7-C8-N9-C10 141°; N9-C10-C11-C12 112°; C10-C11-C12-N13 -106°; C11-C12-N13-H29 21°; hydrogen bond N13-H···N23 2.27 Å,0.011
4,C1-S2-C5-N6 -2°; S7-C8-N9-C10 140°; N9-C10-C11-C12 -55°; C10-C11-C12-N13 148°; C11-C12-N13-H29 -175°; hydrogen bond N22-H···O14 2.22 Å,0.012
5,C1-S2-C5-N6 133°; S7-C8-N9-C10 126°; N9-C10-C11-C12 -66°; C10-C11-C12-N13 128°; C11-C12-N13-H29 179°; hydrogen bond N13-H···O4 2.22 Å,0.146

**CS(=O)(=O)c1nsc(O)c1S**

conformer,shape,relative energy (eV)
1,C1-S2-C5-N6 7°; S7-C8-O9-H15 -177°; C8-C10-S11-H16 -111°,0.000
2,C1-S2-C5-N6 111°; S7-C8-O9-H15 174°; C8-C10-S11-H16 -76°,0.150
3,C1-S2-C5-N6 -14°; S7-C8-O9-H15 3°; C8-C10-S11-H16 154°,0.173

**CS(=O)(=O)c1nscc1CCc1ccccc1B(O)O**

conformer,shape,relative energy (eV)
1,C1-S2-C5-N6 -52°; C8-C9-C10-C11 -93°; C9-C10-C11-C12 55°; C10-C11-C12-C13 87°; C16-C17-B18-O19 -36°; hydrogen bond O20-H···O4 2.00 Å,0.000
2,C1-S2-C5-N6 -3°; C8-C9-C10-C11 59°; C9-C10-C11-C12 58°; C10-C11-C12-C13 -98°; C16-C17-B18-O19 -97°; hydrogen bond O20-H···O3 1.90 Å,0.085
3,C1-S2-C5-N6 5°; C8-C9-C10-C11 -87°; C9-C10-C11-C12 -178°; C10-C11-C12-C13 91°; C16-C17-B18-O19 -167°,0.198
4,C1-S2-C5-N6 -2°; C8-C9-C10-C11 68°; C9-C10-C11-C12 69°; C10-C11-C12-C13 86°; C16-C17-B18-O19 146°,0.304
5,C1-S2-C5-N6 26°; C8-C9-C10-C11 108°; C9-C10-C11-C12 176°; C10-C11-C12-C13 14°; C16-C17-B18-O19 158°,0.324

**CS(=O)(=O)c1nsnc1OC(F)(F)F**

conformer,shape,relative energy (eV)
1,C1-S2-C5-N6 0°; N8-C9-O10-C11 -1°; C9-O10-C11-F12 -180°,0.000
2,C1-S2-C5-N6 117°; N8-C9-O10-C11 4°; C9-O10-C11-F12 -63°,0.047
3,C1-S2-C5-N6 -37°; N8-C9-O10-C11 -90°; C9-O10-C11-F12 65°,0.095

**CS(=O)(=O)c1nsnc1OC1CCCCC1**

conformer,shape,relative energy (eV)
1,C1-S2-C5-N6 -1°; N8-C9-O10-C11 -3°; C9-O10-C11-C12 159°; O10 on C11 equatorial,0.000
2,C1-S2-C5-N6 -119°; N8-C9-O10-C11 -14°; C9-O10-C11-C12 -74°; O10 on C11 axial,0.016
3,C1-S2-C5-N6 121°; N8-C9-O10-C11 8°; C9-O10-C11-C12 76°; O10 on C11 equatorial,0.038
4,C1-S2-C5-N6 -120°; N8-C9-O10-C11 -3°; C9-O10-C11-C12 80°; O10 on C11 equatorial,0.045

**CS(=O)(=O)c1oc(F)c(/C=C/C=N/c2ccc[nH]2)c1OC(F)(F)F**

conformer,shape,relative energy (eV)
1,C1-S2-C5-O6 -78°; C7-C9-C10-C11 7°; C10-C11-C12-N13 -179°; C12-N13-C14-C15 2°; C9-C19-O20-C21 92°,0.000
2,C1-S2-C5-O6 80°; C7-C9-C10-C11 170°; C10-C11-C12-N13 -179°; C12-N13-C14-C15 0°; C9-C19-O20-C21 -94°,0.007
3,C1-S2-C5-O6 -67°; C7-C9-C10-C11 166°; C10-C11-C12-N13 179°; C12-N13-C14-C15 -5°; C9-C19-O20-C21 -91°,0.046